Bonds broken and formed, calculated (gas phase, 298.15 K, bond dissociation enthalpies in kcal/mol, from a machine-learned potential, ±0.5 kcal/mol)

NCC=CCC1CC1 + chlorine (ClCl) → NCC=CCl + chloromethylcyclopropane (ClCC1CC1); broken C-C in NCC=CCC1CC1 98.1, Cl-Cl in chlorine (ClCl) 57.8; formed C-Cl in NCC=CCl 95.1, C-Cl in chloromethylcyclopropane (ClCC1CC1) 82.3; ΔH 155.9 - 177.4 = -21.5 kcal/mol